Conformers, computed (isolated molecules, atoms numbered as in the SMILES, hydrogens last, machine-learned potential, ±0.004 eV)

CN(N)[C@H]1C[C@H](N)[C@H]1C#C[C@@H]1Cc2ccsc2C1

conformer,shape,ΔE (eV)
1,C1-N2-N3-H22 -165°; C1-N2-C4-C5 70°; C5-C6-N7-H28 -173°,0.000
2,C1-N2-N3-H22 79°; C1-N2-C4-C5 -178°; C5-C6-N7-H28 -179°,0.007
3,C1-N2-N3-H22 -39°; C1-N2-C4-C5 -173°; C5-C6-N7-H28 67°,0.042
4,C1-N2-N3-H22 -39°; C1-N2-C4-C5 -178°; C5-C6-N7-H28 -174°,0.049
5,C1-N2-N3-H22 76°; C1-N2-C4-C5 -173°; C5-C6-N7-H28 -175°,0.052

CN(N)[C@H]1C[C@H]2CCC[C@H](B(O)O)C[C@H]2CO1

conformer,shape,ΔE (eV)
1,C1-N2-N3-H21 -45°; C1-N2-C4-C5 -66°; C9-C10-B11-O12 -169°; C10-B11-O12-H34 -178°; C10-B11-O13-H35 -2°; N2 on C4 equatorial; C7 on C6 equatorial; C14 on C15 axial,0.000
2,C1-N2-N3-H21 -45°; C1-N2-C4-C5 -66°; C9-C10-B11-O12 10°; C10-B11-O12-H34 177°; C10-B11-O13-H35 2°; N2 on C4 equatorial; C7 on C6 equatorial; C14 on C15 axial,0.012
3,C1-N2-N3-H21 -34°; C1-N2-C4-C5 -175°; C9-C10-B11-O12 18°; C10-B11-O12-H34 177°; C10-B11-O13-H35 -177°; N2 on C4 equatorial; C7 on C6 equatorial; C14 on C15 axial,0.221
4,C1-N2-N3-H21 -28°; C1-N2-C4-C5 78°; C9-C10-B11-O12 -166°; C10-B11-O12-H34 -177°; C10-B11-O13-H35 -2°; N2 on C4 equatorial; C7 on C6 equatorial; C14 on C15 axial,0.223
5,C1-N2-N3-H21 29°; C1-N2-C4-C5 45°; C9-C10-B11-O12 -81°; C10-B11-O12-H34 177°; C10-B11-O13-H35 4°; N2 on C4 equatorial; C7 on C6 equatorial; C14 on C15 axial,0.342

CN(N)[C@H]1C[C@H]2CCC[C@H](B(O)O)C[C@@H]2CO1

conformer,shape,ΔE (eV)
1,C1-N2-N3-H21 43°; C1-N2-C4-C5 174°; C9-C10-B11-O12 -104°; C10-B11-O12-H34 -3°; C10-B11-O13-H35 3°; N2 on C4 equatorial; C7 on C6 equatorial; C14 on C15 equatorial,0.000
2,C1-N2-N3-H21 -154°; C1-N2-C4-C5 171°; C9-C10-B11-O12 27°; C10-B11-O12-H34 177°; C10-B11-O13-H35 -177°; N2 on C4 equatorial; C7 on C6 equatorial; C14 on C15 equatorial,0.022
3,C1-N2-N3-H21 -154°; C1-N2-C4-C5 172°; C9-C10-B11-O12 -106°; C10-B11-O12-H34 177°; C10-B11-O13-H35 -177°; N2 on C4 equatorial; C7 on C6 equatorial; C14 on C15 equatorial,0.024
4,C1-N2-N3-H21 -88°; C1-N2-C4-C5 -61°; C9-C10-B11-O12 -107°; C10-B11-O12-H34 -2°; C10-B11-O13-H35 2°; N2 on C4 equatorial; C7 on C6 equatorial; C14 on C15 equatorial,0.035
5,C1-N2-N3-H21 71°; C1-N2-C4-C5 -66°; C9-C10-B11-O12 -153°; C10-B11-O12-H34 -177°; C10-B11-O13-H35 176°; N2 on C4 equatorial; C7 on C6 equatorial; C14 on C15 equatorial,0.052

CN(N)[C@H]1C[C@H]2CCC[C@@H](B(O)O)C[C@H]2CO1

conformer,shape,ΔE (eV)
1,C1-N2-N3-H21 155°; C1-N2-C4-C5 -61°; C9-C10-B11-O12 -152°; C10-B11-O12-H34 3°; C10-B11-O13-H35 177°; N2 on C4 equatorial; C7 on C6 equatorial; C14 on C15 axial,0.000
2,C1-N2-N3-H21 -45°; C1-N2-C4-C5 -66°; C9-C10-B11-O12 -165°; C10-B11-O12-H34 -178°; C10-B11-O13-H35 179°; N2 on C4 equatorial; C7 on C6 equatorial; C14 on C15 axial,0.105
3,C1-N2-N3-H21 160°; C1-N2-C4-C5 -178°; C9-C10-B11-O12 -128°; C10-B11-O12-H34 2°; C10-B11-O13-H35 178°; N2 on C4 equatorial; C7 on C6 equatorial; C14 on C15 axial,0.127
4,C1-N2-N3-H21 -28°; C1-N2-C4-C5 78°; C9-C10-B11-O12 99°; C10-B11-O12-H34 -178°; C10-B11-O13-H35 -3°; N2 on C4 equatorial; C7 on C6 equatorial; C14 on C15 axial,0.224
5,C1-N2-N3-H21 161°; C1-N2-C4-C5 -178°; C9-C10-B11-O12 116°; C10-B11-O12-H34 -179°; C10-B11-O13-H35 179°; N2 on C4 equatorial; C7 on C6 equatorial; C14 on C15 axial,0.235

CN(N)c1ccc(C(N)(F)F)c(Cc2ccnnc2)c1CO

conformer,shape,ΔE (eV)
1,C1-N2-N3-H26 46°; C1-N2-C4-C5 -9°; C6-C7-C8-N9 2°; C7-C8-N9-H30 174°; C7-C12-C13-C14 99°,0.000
2,C1-N2-N3-H26 -67°; C1-N2-C4-C5 -15°; C6-C7-C8-N9 -125°; C7-C8-N9-H30 48°; C7-C12-C13-C14 -92°,0.000
3,C1-N2-N3-H26 46°; C1-N2-C4-C5 -12°; C6-C7-C8-N9 -10°; C7-C8-N9-H30 176°; C7-C12-C13-C14 -106°,0.069
4,C1-N2-N3-H26 -171°; C1-N2-C4-C5 -94°; C6-C7-C8-N9 -122°; C7-C8-N9-H30 49°; C7-C12-C13-C14 -95°,0.086
5,C1-N2-N3-H26 -47°; C1-N2-C4-C5 13°; C6-C7-C8-N9 8°; C7-C8-N9-H30 65°; C7-C12-C13-C14 101°,0.160

CN(N)c1ccccc1[C@](O)(OC(F)(F)F)C(=O)O

conformer,shape,ΔE (eV)
1,C1-N2-N3-H23 -66°; C1-N2-C4-C5 -83°; C8-C9-C10-O11 -148°; C9-C10-O11-H29 -36°; C9-C10-O12-C13 167°; hydrogen bond O19-H···O11 1.88 Å,0.000
2,C1-N2-N3-H23 -81°; C1-N2-C4-C5 -86°; C8-C9-C10-O11 106°; C9-C10-O11-H29 148°; C9-C10-O12-C13 111°; hydrogen bond O11-H···O18 2.05 Å,0.074
3,C1-N2-N3-H23 -58°; C1-N2-C4-C5 -53°; C8-C9-C10-O11 152°; C9-C10-O11-H29 35°; C9-C10-O12-C13 170°; hydrogen bond N3-H···O18 2.27 Å,0.111
4,C1-N2-N3-H23 -66°; C1-N2-C4-C5 -16°; C8-C9-C10-O11 -114°; C9-C10-O11-H29 -39°; C9-C10-O12-C13 153°; hydrogen bond O19-H···O12 2.00 Å,0.112
5,C1-N2-N3-H23 -156°; C1-N2-C4-C5 -84°; C8-C9-C10-O11 96°; C9-C10-O11-H29 143°; C9-C10-O12-C13 152°; hydrogen bond O11-H···O18 2.01 Å,0.140